# Geometry of COC(=O)CC(=O)NCC(F)(F)F, C6H8F3NO3, calculated (isolated molecules, Å, at the energy minimum)

Rotational constants (GHz): 1.739, 0.343, 0.308

21
COC(=O)CC(=O)NCC(F)(F)F C6H8F3NO3
H 0.82 0.50 0.26
C 0.21 1.76 1.87
O -0.71 -1.47 -2.57
C 0.16 -1.47 -3.72
H 0.44 -0.46 -3.97
N 0.06 0.73 0.88
H 1.05 -2.06 -3.51
C -0.18 -0.94 -1.47
O -2.12 0.32 1.37
F 1.22 2.30 3.91
H -0.90 -1.96 0.22
H -0.42 -1.92 -4.51
C -1.14 -1.03 -0.31
H -0.78 2.00 2.26
C 1.08 1.31 3.02
O 0.94 -0.48 -1.43
H -2.16 -1.13 -0.68
C -1.12 0.08 0.72
F 2.31 0.98 2.59
F 0.58 0.25 3.65
H 0.66 2.66 1.44